A distorted molecule: calculated positions (Å), relaxed positions (Å), forces (eV/Å, ±0.009) and work on the way back, half of force times distance (eV); atoms in the order of the SMILES, hydrogens last

C=C(C)COC(=N)C[N+](=O)[O-]:

atom,x (Å),y (Å),z (Å),x0 (Å),y0 (Å),z0 (Å),Fx (eV/Å),Fy (eV/Å),Fz (eV/Å),work (eV)
C1,-1.677,-2.822,-0.168,-1.706,-2.831,-0.221,-3.134,0.440,-4.296,0.157
C2,-0.611,-2.182,0.055,-0.616,-2.127,0.088,4.256,3.281,2.588,0.122
C3,0.314,-2.446,1.279,0.279,-2.466,1.241,-0.794,-2.376,-0.759,0.052
C4,-0.225,-0.991,-0.775,-0.208,-0.965,-0.757,1.338,-0.421,-0.138,0.005
O5,-0.165,0.178,0.030,-0.133,0.195,0.098,-0.258,-1.201,2.953,0.086
C6,0.262,1.290,-0.430,0.250,1.326,-0.512,1.053,2.275,-7.862,0.357
N7,0.563,1.402,-1.791,0.566,1.376,-1.732,-1.474,-3.236,5.716,0.208
C8,0.145,2.424,0.531,0.185,2.440,0.514,0.304,1.380,1.794,0.002
N9,1.003,3.619,0.196,1.056,3.582,0.134,2.352,-0.855,-0.831,0.104
O10,2.050,3.796,0.870,2.035,3.800,0.825,-2.009,0.007,-0.878,0.035
O11,0.715,4.208,-0.846,0.731,4.217,-0.859,0.047,0.152,0.983,-0.005
H12,-1.986,-3.613,0.342,-1.990,-3.702,0.351,-1.067,-3.240,2.407,0.157
H13,-2.284,-2.643,-1.083,-2.334,-2.554,-1.057,0.449,0.212,0.795,0.009
H14,0.345,-1.618,1.996,0.312,-1.642,1.954,0.051,-0.250,-0.324,0.009
H15,1.326,-2.690,0.860,1.301,-2.633,0.897,-0.674,0.416,0.671,0.033
H16,-0.076,-3.431,1.792,-0.066,-3.359,1.755,0.818,2.017,-0.749,0.091
H17,0.780,-1.134,-1.226,0.775,-1.117,-1.204,-0.707,0.147,-0.037,0.003
H18,-0.969,-0.741,-1.475,-0.919,-0.770,-1.558,-0.660,-0.244,-1.439,0.047
H19,0.775,2.312,-2.031,0.791,2.325,-2.014,0.594,2.522,-0.299,0.019
H20,0.567,2.097,1.508,0.522,2.084,1.480,-0.923,0.278,-0.489,0.026
H21,-0.843,2.950,0.565,-0.830,2.824,0.575,0.439,-1.306,0.199,0.086

Sum of the work: 1.601 eV. Energy above the relaxed shape: 1.647 eV